Calculated positions (Å) and forces (eV/Å, ±0.009), a distorted molecule. Atoms in the order of the SMILES, hydrogens last

**CO/C=N\OC(=O)CC(F)F**

Energy above the relaxed shape: 6.667 eV

| atom | x (Å) | y (Å) | z (Å) | Fx (eV/Å) | Fy (eV/Å) | Fz (eV/Å) |
| --- | --- | --- | --- | --- | --- | --- |
| C1 | -1.389 | -1.108 | 2.302 | -6.345 | -6.738 | 6.392 |
| O2 | -0.705 | -0.326 | 1.576 | 3.454 | 5.826 | -2.768 |
| C3 | 0.426 | 0.230 | 2.174 | -15.046 | -15.265 | 9.915 |
| N4 | 1.299 | 0.750 | 1.777 | 14.419 | 10.220 | -9.008 |
| O5 | 0.819 | 1.197 | 0.446 | -0.232 | 6.687 | 4.250 |
| C6 | 1.061 | 0.532 | -0.527 | 0.210 | -10.852 | -5.256 |
| O7 | 1.254 | -0.786 | -0.417 | 0.205 | 5.601 | -0.860 |
| C8 | 0.690 | 1.150 | -1.904 | 3.616 | -3.664 | 0.511 |
| C9 | -0.083 | 0.165 | -2.794 | 13.789 | -2.763 | -0.258 |
| F10 | 0.076 | 0.653 | -3.992 | -1.620 | 1.865 | -3.412 |
| F11 | -1.163 | -0.215 | -2.474 | -8.885 | -1.374 | 2.176 |
| H12 | -0.969 | -2.165 | 2.412 | 0.133 | 1.232 | -0.045 |
| H13 | -1.727 | -0.852 | 3.546 | 1.327 | 0.054 | -3.479 |
| H14 | -2.449 | -1.409 | 1.889 | 1.994 | 1.314 | 0.218 |
| H15 | 0.710 | -0.474 | 3.060 | -0.865 | 1.892 | -0.454 |
| H16 | 0.032 | 1.857 | -1.763 | -2.812 | 4.667 | 0.959 |
| H17 | 1.675 | 1.469 | -2.388 | -1.733 | -0.348 | 0.405 |
| H18 | 0.654 | -0.800 | -2.886 | -1.610 | 1.650 | 0.713 |

Bond to hydrogen, length, relaxed length, force on H away from its neighbour:
C1–H12 1.143 1.088 -1.095
C1–H13 1.314 1.089 -3.624
C1–H14 1.177 1.083 -2.209
C3–H15 1.167 1.085 -1.697
C8–H16 0.976 1.087 5.415
C8–H17 1.143 1.090 -1.762
C9–H18 1.218 1.087 -2.336